**Conformers (calculated, gas phase, atoms numbered as in the SMILES, hydrogens last, ±0.1 kcal/mol)**

COC(=O)c1ccc(OC(C)=O)nn1:

conformer	shape	ΔE (kcal/mol)
1	C1-O2-C3-O4 0°; O2-C3-C5-C6 177°; C7-C8-O9-C10 -57°; C8-O9-C10-C11 -177°	0.00
2	C1-O2-C3-O4 1°; O2-C3-C5-C6 -4°; C7-C8-O9-C10 56°; C8-O9-C10-C11 178°	1.73
3	C1-O2-C3-O4 0°; O2-C3-C5-C6 -177°; C7-C8-O9-C10 150°; C8-O9-C10-C11 -31°	2.67

COc1ccc(Br)nn1:

conformer	shape	ΔE (kcal/mol)
1	C1-O2-C3-C4 180°	0.00
2	C1-O2-C3-C4 0°	5.46

COc1ccc(C#N)nn1:

conformer	shape	ΔE (kcal/mol)
1	C1-O2-C3-C4 -180°	0.00
2	C1-O2-C3-C4 0°	5.16

COc1ccc(C(=O)O)nn1:

conformer	shape	ΔE (kcal/mol)
1	C1-O2-C3-C4 -180°; C5-C6-C7-O8 0°; C6-C7-O9-H17 0°; hydrogen bond O9-H···N10 1.99 Å	0.00
2	C1-O2-C3-C4 -180°; C5-C6-C7-O8 0°; C6-C7-O9-H17 -180°	3.68
3	C1-O2-C3-C4 0°; C5-C6-C7-O8 0°; C6-C7-O9-H17 0°; hydrogen bond O9-H···N10 2.00 Å	5.01